Computed reaction enthalpies from bond strengths (isolated molecules, 298.15 K, bond dissociation enthalpies in kJ/mol, from a machine-learned potential, ±1.9 kJ/mol)

N#CC1CC1O + hydrogen, [H][H] -> hydrogen cyanide, C#N + hydroxycyclopropane, OC1CC1; broken C-C in N#CC1CC1O 543.5, H-H in hydrogen, [H][H] 435.4; formed C-H in hydrogen cyanide, C#N 528.3, C-H in hydroxycyclopropane, OC1CC1 455.0; ΔH 978.9 - 983.3 = -4.4 kJ/mol

isopropylcyclopropane, CC(C)C1CC1 + bromine, BrBr -> bromomethane, CBr + CC(Br)C1CC1; broken C-C in isopropylcyclopropane, CC(C)C1CC1 363.7, Br-Br in bromine, BrBr 192.5; formed C-Br in bromomethane, CBr 293.5, C-Br in CC(Br)C1CC1 293.0; ΔH 556.2 - 586.5 = -30.3 kJ/mol

CC(C)CCC(C)Cl + hydrogen fluoride, F -> CC(Cl)CF + isobutane, CC(C)C; broken C-C in CC(C)CCC(C)Cl 372.3, F-H in hydrogen fluoride, F 570.3; formed C-F in CC(Cl)CF 468.1, C-H in isobutane, CC(C)C 425.8; ΔH 942.6 - 893.9 = 48.7 kJ/mol